## Geometry and vibrations, computed (gas phase, Å, at the energy minimum)

### CN(C)C(=O)CCC(=O)c1ccco1, C10H13NO3

27
CN(C)C(=O)CCC(=O)c1ccco1 C10H13NO3
H -1.2325 -4.4223 0.8420
H 1.2774 -1.7106 1.4311
H 2.4309 0.2161 0.4524
C -0.7403 -3.5930 0.3361
C 1.3382 0.2204 0.4826
H 0.9502 5.4307 -1.9636
H -3.2407 -2.4875 -0.1584
O -1.2786 -0.1138 1.0559
H 1.0331 -1.7465 -0.3120
C 1.5597 4.3211 -0.1953
H 0.2429 2.9195 -2.8420
N -1.3569 -2.3568 0.7654
H -3.1357 -3.1822 1.4695
H 1.0416 0.8266 1.3353
O 1.5363 3.0163 0.1585
H 1.9588 4.9994 0.5361
H -3.1351 -1.4164 1.2493
O 0.3969 0.2469 -1.7200
C -2.8038 -2.3613 0.8350
C 0.8551 0.8807 -0.7887
C -0.7019 -1.1649 0.8168
C 0.8032 -1.1915 0.5960
H -0.8373 -3.7425 -0.7425
H 0.3109 -3.6182 0.6002
C 0.6822 3.1986 -1.9015
C 1.0501 4.4954 -1.4433
C 0.9952 2.3358 -0.8949

Harmonic vibrations (cm^-1): 15, 32, 50, 77, 87, 101, 132, 150, 178, 204, 242, 275, 327, 388, 420, 485, 514, 528, 567, 605, 611, 663, 735, 766, 768, 849, 898, 901, 909, 952, 974, 996, 1024, 1034, 1083, 1088, 1114, 1131, 1161, 1179, 1188, 1213, 1248, 1262, 1296, 1312, 1364, 1406, 1423, 1437, 1448, 1454, 1460, 1482, 1505, 1510, 1514, 1518, 1551, 1620, 1721, 1738, 3019, 3025, 3046, 3058, 3091, 3095, 3110, 3129, 3163, 3176, 3263, 3277, 3290
Zero-point energy: 138.1 kcal/mol
Entropy at 298.15 K (vibrations below 60 cm^-1 counted as 60): 505.7 J/(mol K)
Rotational constants (GHz): 1.895, 0.309, 0.306

### COC(=O)C(=O)CCC(=O)CC(C)=O, C9H12O5

26
COC(=O)C(=O)CCC(=O)CC(C)=O C9H12O5
H 1.0601 0.3074 -3.5192
H 3.0093 -1.7734 3.5005
C -1.8897 -0.2620 -0.7231
O 0.8541 0.2457 -0.0453
H 3.6831 -0.1343 3.4803
O -1.7548 -1.4188 -0.3942
O 2.5446 -0.6440 1.8216
H -0.2376 -0.7673 -4.1029
H 4.3390 -1.3751 2.3740
O 1.0435 -0.0738 3.3993
C -0.8773 0.7440 -2.7477
H -0.9596 1.2831 2.2357
H -1.3765 -0.3908 1.9811
H -2.4396 -0.7602 -2.7125
C 1.3739 -0.1924 2.2461
C -2.1487 0.1324 -2.1635
H -1.3953 1.7535 -0.2282
O -0.7301 1.9439 -2.7788
C 0.4437 0.1885 1.0873
H -2.8220 1.1203 0.5713
C 0.1564 -0.2252 -3.2423
H 0.3734 -0.9563 -2.4638
C -0.9745 0.4932 1.4841
C -1.7999 0.8740 0.2730
C 3.4520 -1.0050 2.8728
H -2.9275 0.8924 -2.2057

Harmonic vibrations (cm^-1): 24, 27, 41, 54, 74, 107, 117, 136, 143, 161, 176, 234, 288, 294, 352, 368, 411, 425, 489, 507, 522, 591, 622, 684, 744, 793, 806, 843, 913, 939, 958, 990, 1004, 1044, 1070, 1110, 1117, 1185, 1188, 1200, 1221, 1246, 1268, 1285, 1333, 1396, 1401, 1415, 1442, 1463, 1466, 1475, 1481, 1484, 1498, 1505, 1760, 1779, 1785, 1789, 3045, 3048, 3067, 3069, 3072, 3100, 3110, 3118, 3146, 3153, 3170, 3190
Zero-point energy: 128.0 kcal/mol
Entropy at 298.15 K (vibrations below 60 cm^-1 counted as 60): 530.6 J/(mol K)
Rotational constants (GHz): 1.259, 0.366, 0.327

### COC(=O)C(=O)CCC(=O)CCO, C8H12O5

25
COC(=O)C(=O)CCC(=O)CCO C8H12O5
C -2.7845 -1.4926 3.5627
H 1.6179 -0.1753 -4.6068
H 2.2599 -0.6310 -2.2332
H -2.4577 -1.1607 4.5443
C 1.6912 0.2618 -2.5075
H -3.0924 -2.5305 3.5872
C -1.1749 -0.2327 2.4694
H 2.4170 1.0698 -2.6341
H 0.3348 0.8995 -4.0473
C -0.0093 -0.2303 1.4722
H -0.3700 1.7628 0.8496
O -1.5434 0.7710 3.0272
O 0.4730 -1.2611 1.0765
C 1.4608 1.0588 -0.0699
H 0.9526 1.5802 1.9708
O -0.4184 0.5042 -1.4236
H -3.5947 -0.8551 3.2191
C 0.9213 0.0122 -3.7923
O -1.6912 -1.4409 2.6354
H 2.2849 0.3785 0.1485
C 0.7909 0.5963 -1.3448
O 0.0946 -1.1287 -3.7016
H -0.5566 -0.9307 -3.0221
H 1.9054 2.0371 -0.2667
C 0.4889 1.1372 1.0871

Harmonic vibrations (cm^-1): 16, 28, 37, 46, 96, 137, 152, 155, 165, 208, 264, 281, 303, 352, 384, 418, 449, 496, 523, 527, 628, 693, 716, 785, 825, 858, 934, 955, 969, 989, 1028, 1080, 1093, 1104, 1120, 1185, 1186, 1222, 1222, 1249, 1274, 1335, 1371, 1399, 1408, 1421, 1432, 1443, 1448, 1455, 1481, 1498, 1505, 1513, 1759, 1779, 1790, 3024, 3032, 3050, 3063, 3068, 3078, 3097, 3108, 3118, 3151, 3190, 3806
Zero-point energy: 125.8 kcal/mol
Entropy at 298.15 K (vibrations below 60 cm^-1 counted as 60): 504.4 J/(mol K)
Rotational constants (GHz): 1.656, 0.351, 0.319

### COC(=O)C(=O)CCC(=O)CF, C7H9FO4

21
COC(=O)C(=O)CCC(=O)CF C7H9FO4
H -0.0797 0.4904 -4.3875
C 0.6634 -0.4739 1.8088
C 0.9731 -0.6793 0.3428
H -0.6800 -1.1751 -4.4754
H 1.7070 0.0403 -0.0186
O 0.3064 1.8300 1.2626
H 0.2262 2.1559 3.8489
H -0.1305 -1.1375 2.1519
O 1.0489 -0.8566 -2.4869
H -1.8356 0.1866 -4.5340
C -0.2669 -0.5491 -0.5011
C -0.0154 -0.5452 -2.0137
O -1.3851 -0.4913 -0.0566
H 1.5318 -0.6938 2.4329
H -1.3515 1.4717 3.3920
C -0.9000 -0.1711 -4.1228
C -0.2825 1.2730 3.4671
H 1.3992 -1.6669 0.1575
O -1.0870 -0.1803 -2.7006
C 0.2456 0.9468 2.0866
F -0.0876 0.2253 4.3461

Harmonic vibrations (cm^-1): 20, 31, 40, 66, 101, 135, 152, 161, 188, 253, 293, 350, 370, 409, 447, 503, 524, 595, 691, 704, 787, 828, 882, 955, 977, 1020, 1072, 1092, 1115, 1177, 1185, 1210, 1222, 1249, 1276, 1336, 1385, 1398, 1420, 1442, 1449, 1481, 1482, 1498, 1505, 1779, 1783, 1792, 3059, 3067, 3069, 3069, 3103, 3115, 3132, 3152, 3190
Zero-point energy: 99.8 kcal/mol
Entropy at 298.15 K (vibrations below 60 cm^-1 counted as 60): 480.6 J/(mol K)
Rotational constants (GHz): 2.545, 0.387, 0.376